# Calculated vibrations (gas phase, harmonic)

## CS(=O)(=O)c1c[nH]c2cccc(S(N)(=O)=O)c12, C9H10N2O4S2

Harmonic vibrations (cm^-1): 48, 92, 101, 145, 155, 178, 197, 206, 230, 270, 281, 308, 324, 343, 358, 387, 424, 471, 482, 500, 503, 516, 550, 559, 586, 614, 626, 639, 671, 689, 755, 787, 804, 839, 880, 909, 928, 963, 983, 990, 992, 1028, 1092, 1125, 1137, 1163, 1170, 1202, 1230, 1244, 1293, 1338, 1353, 1356, 1363, 1411, 1437, 1454, 1472, 1475, 1527, 1545, 1590, 1608, 1658, 3066, 3166, 3190, 3206, 3209, 3224, 3280, 3441, 3637, 3677
Zero-point energy: 518 kJ/mol
Entropy at 298.15 K (vibrations below 60 cm^-1 counted as 60): 502.8 J/(mol K)
Rotational constants (GHz): 0.538, 0.427, 0.265

## CS(=O)(=O)c1cc(Br)ccc1S[C@@H]1N[C@H]2CC[C@@H](NN)C[C@@H]2N1, C14H21BrN4O2S2

Harmonic vibrations (cm^-1): 12, 26, 35, 60, 72, 80, 88, 121, 126, 134, 145, 182, 200, 206, 230, 251, 266, 288, 300, 308, 319, 325, 332, 341, 347, 379, 390, 432, 433, 467, 496, 527, 536, 543, 561, 568, 572, 649, 673, 680, 710, 730, 764, 770, 808, 817, 830, 845, 861, 869, 899, 931, 945, 960, 966, 977, 981, 985, 1015, 1026, 1060, 1070, 1102, 1110, 1114, 1125, 1126, 1131, 1149, 1161, 1172, 1182, 1196, 1207, 1234, 1255, 1266, 1275, 1288, 1292, 1307, 1316, 1341, 1345, 1348, 1360, 1363, 1378, 1381, 1397, 1400, 1418, 1421, 1438, 1454, 1468, 1479, 1487, 1492, 1496, 1501, 1521, 1584, 1609, 1682, 2929, 2935, 3034, 3038, 3044, 3051, 3059, 3073, 3080, 3088, 3098, 3164, 3183, 3193, 3213, 3221, 3418, 3514, 3522, 3553, 3566
Zero-point energy: 938 kJ/mol
Entropy at 298.15 K (vibrations below 60 cm^-1 counted as 60): 659.9 J/(mol K)
Rotational constants (GHz): 0.372, 0.079, 0.076

## CS(=O)(=O)c1cc(Br)ccc1S[C@@H]1N[C@H]2CC[C@@H](NN)C[C@H]2N1, C14H21BrN4O2S2

Harmonic vibrations (cm^-1): 17, 29, 48, 59, 65, 96, 106, 123, 128, 135, 155, 180, 186, 200, 214, 235, 249, 263, 272, 295, 299, 320, 336, 344, 368, 399, 429, 431, 439, 464, 485, 499, 519, 536, 555, 572, 579, 629, 676, 678, 714, 732, 770, 793, 813, 817, 828, 841, 871, 892, 920, 928, 952, 957, 975, 979, 980, 984, 1008, 1014, 1061, 1065, 1087, 1102, 1109, 1114, 1130, 1133, 1156, 1159, 1178, 1183, 1189, 1200, 1244, 1264, 1269, 1280, 1286, 1288, 1303, 1317, 1333, 1345, 1348, 1358, 1372, 1379, 1390, 1393, 1398, 1410, 1419, 1444, 1453, 1469, 1474, 1479, 1488, 1494, 1505, 1506, 1582, 1607, 1671, 2920, 2983, 3027, 3032, 3033, 3040, 3050, 3059, 3076, 3089, 3097, 3165, 3183, 3206, 3221, 3226, 3454, 3472, 3526, 3565, 3583
Zero-point energy: 938 kJ/mol
Entropy at 298.15 K (vibrations below 60 cm^-1 counted as 60): 660.0 J/(mol K)
Rotational constants (GHz): 0.233, 0.114, 0.093